Calculated proton affinities of CC(=O)c1ccccc1N (isolated molecules, 298.15 K, from a machine-learned potential, ±2 kJ/mol)

ion formed: atom; proton affinity (kJ/mol)
- CC(=O)c1ccccc1[NH3+]: N; 907.3
- CC(=[OH+])c1ccccc1N: O; 864.8